## Conformers (calculated, isolated molecules, atoms numbered as in the SMILES, hydrogens last, machine-learned potential, ±0.4 kJ/mol)

### O=C[C@H]1CCC[C@@H]([N+](=O)[O-])N1

conformer: shape | energy above the lowest (kJ/mol)
1: O1-C2-C3-C4 10°; C6-C7-N8-O9 -57°; C2 on C3 axial; N8 on C7 axial | 0.00
2: O1-C2-C3-C4 -135°; C6-C7-N8-O9 -167°; C2 on C3 axial; N8 on C7 axial | 7.51
3: O1-C2-C3-C4 15°; C6-C7-N8-O9 -91°; C2 on C3 equatorial; N8 on C7 equatorial | 9.07
4: O1-C2-C3-C4 94°; C6-C7-N8-O9 163°; C2 on C3 equatorial; N8 on C7 equatorial | 9.43
5: O1-C2-C3-C4 -135°; C6-C7-N8-O9 -174° | 25.62

### C=CCNC(=O)NCSC

1: C1-C2-C3-N4 -3°; C2-C3-N4-C5 -86°; C3-N4-C5-O6 -161°; N4-C5-N7-C8 170°; C5-N7-C8-S9 -98° | 0.00
2: C1-C2-C3-N4 -119°; C2-C3-N4-C5 -79°; C3-N4-C5-O6 -12°; N4-C5-N7-C8 -167°; C5-N7-C8-S9 98° | 1.27
3: C1-C2-C3-N4 110°; C2-C3-N4-C5 -79°; C3-N4-C5-O6 -16°; N4-C5-N7-C8 165°; C5-N7-C8-S9 -97° | 3.38
4: C1-C2-C3-N4 -122°; C2-C3-N4-C5 -162°; C3-N4-C5-O6 9°; N4-C5-N7-C8 -22°; C5-N7-C8-S9 81° | 4.00
5: C1-C2-C3-N4 -120°; C2-C3-N4-C5 178°; C3-N4-C5-O6 -160°; N4-C5-N7-C8 167°; C5-N7-C8-S9 -97° | 6.93

### CC(=O)C/C=C/C=C/C#N

1: C1-C2-C4-C5 172°; C2-C4-C5-C6 -128°; C5-C6-C7-C8 180° | 0.00
2: C1-C2-C4-C5 -90°; C2-C4-C5-C6 117°; C5-C6-C7-C8 -179° | 1.56
3: C1-C2-C4-C5 -74°; C2-C4-C5-C6 -107°; C5-C6-C7-C8 -180° | 3.87
4: C1-C2-C4-C5 -85°; C2-C4-C5-C6 -21°; C5-C6-C7-C8 179° | 4.65
5: C1-C2-C4-C5 173°; C2-C4-C5-C6 -126°; C5-C6-C7-C8 -32° | 11.98

### CC(=O)C/C=C/C=C\C#N

1: C1-C2-C4-C5 168°; C2-C4-C5-C6 -129°; C5-C6-C7-C8 180° | 0.00
2: C1-C2-C4-C5 -93°; C2-C4-C5-C6 115°; C5-C6-C7-C8 -180° | 1.47
3: C1-C2-C4-C5 -78°; C2-C4-C5-C6 -114°; C5-C6-C7-C8 178° | 6.84
4: C1-C2-C4-C5 -80°; C2-C4-C5-C6 -9°; C5-C6-C7-C8 -176° | 8.02
5: C1-C2-C4-C5 -51°; C2-C4-C5-C6 -112°; C5-C6-C7-C8 -33° | 13.07

### CC(=O)C/C=C\C=C/C#N

1: C1-C2-C4-C5 -75°; C2-C4-C5-C6 -77°; C5-C6-C7-C8 -179° | 0.00
2: C1-C2-C4-C5 -83°; C2-C4-C5-C6 110°; C5-C6-C7-C8 -180° | 2.31
3: C1-C2-C4-C5 172°; C2-C4-C5-C6 -145°; C5-C6-C7-C8 -178° | 2.41
4: C1-C2-C4-C5 -178°; C2-C4-C5-C6 -141°; C5-C6-C7-C8 -48° | 9.34

### CC(=O)Oc1cc(C(C)=O)n[nH]1

1: C1-C2-O4-C5 -180°; C2-O4-C5-C6 -179°; C6-C7-C8-C9 -180°; hydrogen bond N12-H···O3 2.06 Å | 0.00
2: C1-C2-O4-C5 180°; C2-O4-C5-C6 0°; C6-C7-C8-C9 180° | 8.19
3: C1-C2-O4-C5 -180°; C2-O4-C5-C6 180°; C6-C7-C8-C9 0°; hydrogen bond N12-H···O3 2.07 Å | 18.86
4: C1-C2-O4-C5 -180°; C2-O4-C5-C6 0°; C6-C7-C8-C9 -1° | 23.60
5: C1-C2-O4-C5 1°; C2-O4-C5-C6 78°; C6-C7-C8-C9 177° | 25.01